# Computed reaction thermochemistry (isolated molecules, 298.15 K, ±0.6 kcal/mol)

reaction	type	reaction enthalpy (kcal/mol)	Gibbs energy of reaction (kcal/mol)	log10 K
O=[N+]([O-])C1C=CC=C1 + water (O) ⇌ O=[N+]([O-])C1C=CCC1O	addition of water to the C=C bond	-12.0	0.0	0.0
CC(O)=CC(C)(C)C + water (O) ⇌ CC(O)C(O)C(C)(C)C	addition of water to the C=C bond	-6.8	5.0	-3.7
[C-]#[N+]CCCl + methane (C) ⇌ chloromethane (CCl) + [C-]#[N+]CC	exchange of groups with methane	2.1	1.0	-0.7
O=Cc1nc(F)co1 + nitric acid (O[N+](=O)[O-]) ⇌ O=Cc1nc(F)c([N+](=O)[O-])o1 + water (O)	nitration of the aromatic ring with nitric acid	-17.7	-16.6	12.2
N#CCCC=S + chlorine (ClCl) ⇌ N#CCC(Cl)C=S + hydrogen chloride (Cl)	chlorination of a saturated carbon	-27.3	-26.5	19.4
CC#CCC=O + methane (C) ⇌ C#CCC=O + ethane (CC)	exchange of groups with methane	7.2	7.5	-5.5
COCOC[N+](=O)[O-] + chlorine (ClCl) ⇌ COCOC(Cl)[N+](=O)[O-] + hydrogen chloride (Cl)	chlorination of a saturated carbon	-24.8	-23.8	17.4
Nc1nc(C(=O)O)cs1 + methylamine (CN) ⇌ CNC(=O)c1csc(N)n1 + water (O)	condensation of the acid with methylamine	-9.9	-9.6	7.0
[C-]#[N+]CCO + chlorine (ClCl) ⇌ [C-]#[N+]C(Cl)CO + hydrogen chloride (Cl)	chlorination of a saturated carbon	-25.6	-25.1	18.4
CN(O)c1nnns1 + chlorine (ClCl) ⇌ ON(CCl)c1nnns1 + hydrogen chloride (Cl)	chlorination of a saturated carbon	-26.8	-26.4	19.4
OOCC(F)(F)F + methane (C) ⇌ CCOO + fluoroform (FC(F)F)	exchange of groups with methane	4.7	2.8	-2.1
NC1CCN(S)CC1 + chlorine (ClCl) ⇌ NC1CCN(S)C(Cl)C1 + hydrogen chloride (Cl)	chlorination of a saturated carbon	-35.1	-34.5	25.3